## Isomers (computed, gas phase, 298.15 K)

### C6H10O3 (±0.19 kcal/mol)

isomer: enthalpy above the lowest of these (kcal/mol)
CC[C@@H]1C(=O)OC[C@@H]1O: 0.0
CC[C@@H]1C(=O)OC[C@H]1O: 0.6

### C12H13NO2S (±0.7 kcal/mol)

CS(=O)(=O)c1ccc(Cc2ccccc2)[nH]1: 0.0
CS(=O)(=O)c1ccc2c(C3CC3)c[nH]c2c1: 12.4

### C13H17N5O3S2 (±0.3 kcal/mol)

CO[C@@]1(S(N)(=O)=O)Cc2cncnc2[C@H]([C@@H](C)c2nncs2)C1: 0.0
CO[C@@]1(S(N)(=O)=O)Cc2cncnc2[C@H]([C@H](C)c2nncs2)C1: 0.3
CO[C@@]1(S(N)(=O)=O)Cc2cncnc2[C@@H]([C@@H](C)c2nncs2)C1: 1.2
CO[C@@]1(S(N)(=O)=O)Cc2cncnc2[C@@H]([C@H](C)c2nncs2)C1: 1.2

### C10H18O (±0.2 kcal/mol)

C=C(C)[C@H]1CC[C@H](CO)CC1: 0.0
C=C(C)[C@H]1CC[C@@H](CO)CC1: 1.8

### C6H4N4O (±0.2 kcal/mol)

O/N=C\C#Cc1ccnnn1: 0.0
O/N=C/C#Cc1ccnnn1: 0.2

### C16H20O (±0.3 kcal/mol)

C=C[C@@H](O/C=C\Cc1ccccc1)C1CCC1: 0.0
C=C[C@@H](O/C=C/Cc1ccccc1)C1CCC1: 1.2